Bond strengths of COC(=O)CCc1cccc(C(=O)OC)c1 (computed, gas phase, 298.15 K, some bonds left out, ±3 kJ/mol):

bond: radicals formed, bond dissociation enthalpy (kJ/mol)
C-C: [CH2]C(=O)OC + [CH2]c1cccc(C(=O)OC)c1, 314
C-O: COC(=O)CCc1cccc(C([O])=O)c1 + methyl radical ([CH3]), 366
C-O: methyl radical ([CH3]) + COC(=O)c1cccc(CCC([O])=O)c1, 369
C-H: COC(=O)C[CH]c1cccc(C(=O)OC)c1 + hydrogen atom ([H]), 375
C-C: CO[C]=O + [CH2]Cc1cccc(C(=O)OC)c1, 397
C-H: COC(=O)[CH]Cc1cccc(C(=O)OC)c1 + hydrogen atom ([H]), 399
C-H: [CH2]OC(=O)c1cccc(CCC(=O)OC)c1 + hydrogen atom ([H]), 415
C-O: COC(=O)CCc1cccc([C]=O)c1 + methoxy radical (C[O]), 420
C-O: methoxy radical (C[O]) + COC(=O)c1cccc(CC[C]=O)c1, 422
C-C: [CH2]CC(=O)OC + COC(=O)c1c[c]ccc1, 435
C-C: COC(=O)CCc1c[c]ccc1 + CO[C]=O, 452
C-H: COC(=O)CCc1c[c]cc(C(=O)OC)c1 + hydrogen atom ([H]), 472
C-H: COC(=O)CCc1[c]ccc(C(=O)OC)c1 + hydrogen atom ([H]), 474
C-H: COC(=O)CCc1[c]c(C(=O)OC)ccc1 + hydrogen atom ([H]), 475
C-H: COC(=O)CCc1cc[c]c(C(=O)OC)c1 + hydrogen atom ([H]), 476